# Bonds broken and formed, computed (gas phase, 298.15 K, bond dissociation enthalpies in kJ/mol, from a machine-learned potential, ±1.8 kJ/mol)

NS(=O)(=O)CO + hydrogen fluoride, F → NS(=O)(=O)CF + water, O
Broken: C-O in NS(=O)(=O)CO 401.7, F-H in hydrogen fluoride, F 570.3
Formed: C-F in NS(=O)(=O)CF 455.3, O-H in water, O 496.4
ΔH = 972.0 - 951.7 = 20.3 kJ/mol